Bond lengths and angles (calculated, isolated molecules, atoms numbered as in the SMILES, hydrogens last)

N#CCO/C=C\c1ccccc1:

bond,length (Å)
N1#C2,1.155
C2-C3,1.474
C3-O4,1.408
O4-C5,1.370
C5=C6,1.337
C6-C7,1.462
C7:C8,1.401
C8:C9,1.388
C9:C10,1.390
C10:C11,1.391
C11:C12,1.389
C12:C7,1.402

angle,value (degrees)
N1-C2-C3,179.2
C2-C3-O4,112.3
C3-O4-C5,114.2
O4-C5-C6,123.4
C5-C6-C7,129.9
C6-C7-C8,117.7
C6-C7-C12,124.0
C8-C7-C12,118.2
C7-C8-C9,121.2
C8-C9-C10,120.0
C9-C10-C11,119.4
C10-C11-C12,120.7
C11-C12-C7,120.4

N#Cc1ccc(/C=C/OCC(F)(F)F)cc1:

bond,length (Å)
N1#C2,1.158
C2-C3,1.433
C3:C4,1.397
C4:C5,1.384
C5:C6,1.401
C6-C7,1.466
C7=C8,1.339
C8-O9,1.353
O9-C10,1.403
C10-C11,1.510
C11-F12,1.330
C11-F13,1.338
C11-F14,1.331
C6:C15,1.399
C15:C16,1.386
C16:C3,1.395

angle,value (degrees)
N1-C2-C3,179.9
C2-C3-C4,120.0
C2-C3-C16,120.2
C4-C3-C16,119.8
C3-C4-C5,120.0
C4-C5-C6,120.9
C5-C6-C7,122.8
C5-C6-C15,118.3
C7-C6-C15,118.9
C6-C7-C8,123.2
C7-C8-O9,127.1
C8-O9-C10,116.1
O9-C10-C11,107.3
C10-C11-F12,112.0

N#Cc1ccc(/C=C\OCCl)cc1:

bond,length (Å)
N1#C2,1.158
C2-C3,1.433
C3:C4,1.396
C4:C5,1.385
C5:C6,1.403
C6-C7,1.460
C7=C8,1.337
C8-O9,1.365
O9-C10,1.388
C10-Cl11,1.789
C6:C12,1.402
C12:C13,1.384
C13:C3,1.396

angle,value (degrees)
N1-C2-C3,180.0
C2-C3-C4,120.1
C2-C3-C13,120.1
C4-C3-C13,119.8
C3-C4-C5,120.3
C4-C5-C6,120.6
C5-C6-C7,124.0
C5-C6-C12,118.3
C7-C6-C12,117.7
C6-C7-C8,129.5
C7-C8-O9,123.5
C8-O9-C10,114.7
O9-C10-Cl11,112.1
C6-C12-C13,121.5

N#Cc1ccc(/C=C/OCO)cc1:

bond,length (Å)
N1#C2,1.158
C2-C3,1.433
C3:C4,1.397
C4:C5,1.384
C5:C6,1.401
C6-C7,1.464
C7=C8,1.339
C8-O9,1.358
O9-C10,1.411
C10-O11,1.393
C6:C12,1.399
C12:C13,1.385
C13:C3,1.395

angle,value (degrees)
N1-C2-C3,179.9
C2-C3-C4,120.1
C2-C3-C13,120.1
C4-C3-C13,119.8
C3-C4-C5,120.0
C4-C5-C6,121.0
C5-C6-C7,122.8
C5-C6-C12,118.2
C7-C6-C12,119.0
C6-C7-C8,122.8
C7-C8-O9,127.3
C8-O9-C10,117.0
O9-C10-O11,113.3
C6-C12-C13,121.3

N#Cc1ccc(/C=C\OCO)cc1:

bond,length (Å)
N1#C2,1.159
C2-C3,1.433
C3:C4,1.396
C4:C5,1.385
C5:C6,1.403
C6-C7,1.459
C7=C8,1.339
C8-O9,1.359
O9-C10,1.415
C10-O11,1.390
C6:C12,1.402
C12:C13,1.384
C13:C3,1.396

angle,value (degrees)
N1-C2-C3,179.9
C2-C3-C4,120.1
C2-C3-C13,120.1
C4-C3-C13,119.8
C3-C4-C5,120.3
C4-C5-C6,120.7
C5-C6-C7,123.9
C5-C6-C12,118.2
C7-C6-C12,117.9
C6-C7-C8,129.3
C7-C8-O9,123.8
C8-O9-C10,114.0
O9-C10-O11,112.5
C6-C12-C13,121.5

N#Cc1ccc(/C=C\OC[N+](=O)[O-])cc1:

bond,length (Å)
N1#C2,1.158
C2-C3,1.434
C3:C4,1.396
C4:C5,1.384
C5:C6,1.401
C6-C7,1.461
C7=C8,1.335
C8-O9,1.371
O9-C10,1.372
C10-N11,1.521
N11=O12,1.213
N11-O13,1.219
C6:C14,1.402
C14:C15,1.385
C15:C3,1.396

angle,value (degrees)
N1-C2-C3,179.8
C2-C3-C4,120.1
C2-C3-C15,120.0
C4-C3-C15,119.9
C3-C4-C5,119.5
C4-C5-C6,121.4
C5-C6-C7,117.7
C5-C6-C14,118.4
C7-C6-C14,124.0
C6-C7-C8,129.6
C7-C8-O9,123.3
C8-O9-C10,115.4
O9-C10-N11,112.2
C10-N11-O12,118.7